Relaxed molecules: calculated positions (Å); atoms in the order of the SMILES, hydrogens last

N#CCC(=O)C[C@@H](O)F:

Bonds of each atom but hydrogen, with their lengths:
N1: C2 1.157
C2: N1 1.157, C3 1.459
C3: C2 1.459, C4 1.525, H10 1.088, H11 1.093
C4: C3 1.525, O5 1.208, C6 1.511
O5: C4 1.208
C6: C4 1.511, C7 1.520, H12 1.090, H13 1.092
C7: C6 1.520, O8 1.365, F9 1.394, H14 1.086
O8: C7 1.365, H15 0.967
F9: C7 1.394

Double bond: C4=O5
Triple bond: N1#C2

Angles: N1–C2–C3 178°, C2–C3–C4 113°, C3–C4–O5 119°, C3–C4–C6 118°, O5–C4–C6 123°, C4–C6–C7 113°, C6–C7–O8 115°, C6–C7–F9 106°, O8–C7–F9 110°

atom  x (Å)   y (Å)   z (Å)
N1    1.614   2.771   -1.205
C2    1.758   1.725   -0.733
C3    1.885   0.395   -0.147
C4    0.598   -0.418  -0.242
O5    0.663   -1.601  -0.480
C6    -0.708  0.306   -0.013
C7    -1.762  -0.581  0.630
O8    -2.060  -1.713  -0.073
F9    -1.275  -0.910  1.894
H10   2.686   -0.163  -0.627
H11   2.125   0.501   0.914
H12   -0.546  1.188   0.607
H13   -1.068  0.658   -0.982
H14   -2.689  -0.037  0.788
H15   -1.221  -2.120  -0.330

CO/C=C/C=N\CCl:

Bonds of each atom but hydrogen, with their lengths:
C1: O2 1.422, H9 1.084, H10 1.090, H11 1.089
O2: C1 1.422, C3 1.336
C3: O2 1.336, C4 1.346, H12 1.081
C4: C3 1.346, C5 1.449, H13 1.079
C5: C4 1.449, N6 1.282, H14 1.089
N6: C5 1.282, C7 1.437
C7: N6 1.437, Cl8 1.804, H15 1.083, H16 1.090
Cl8: C7 1.804

Double bonds: C3=C4, C5=N6

Angles: C1–O2–C3 116°, O2–C3–C4 128°, C3–C4–C5 118°, C4–C5–N6 129°, C5–N6–C7 118°, N6–C7–Cl8 113°

atom  x (Å)   y (Å)   z (Å)
C1    -1.148  -0.063  2.397
O2    -1.631  -1.112  1.567
C3    -1.121  -1.170  0.334
C4    -0.195  -0.362  -0.215
C5    0.202   -0.614  -1.586
N6    1.080   -0.004  -2.293
C7    1.834   1.046   -1.665
Cl8   0.855   2.533   -1.375
H9    -1.662  -0.170  3.345
H10   -1.375  0.907   1.954
H11   -0.073  -0.157  2.543
H12   -1.555  -1.986  -0.227
H13   0.229   0.468   0.328
H14   -0.316  -1.432  -2.084
H15   2.634   1.360   -2.324
H16   2.240   0.755   -0.696